A distorted molecule, calculated positions (Å) and forces (eV/Å, ±0.009). Atoms in the order of the SMILES, hydrogens last

C#CC[C@H](/C=C/N)OC=C

Energy above the relaxed shape: 2.571 eV

21
positions, forces
C -0.793 -0.929 -2.882 -3.658 -10.841 -8.682
C -0.563 -0.067 -2.217 2.864 10.258 9.166
C -0.179 0.970 -1.156 -1.752 0.112 -4.539
C 0.137 0.386 0.101 -0.574 -3.561 4.418
C -1.163 -0.211 0.899 2.508 10.682 -3.114
C -1.264 -1.395 1.174 -2.740 -9.230 2.598
N -2.451 -2.062 1.688 -1.512 11.005 -5.095
O 0.766 1.342 0.943 -1.113 0.259 0.337
C 2.051 1.623 0.715 0.413 0.853 1.728
C 2.890 1.050 -0.123 0.353 -0.877 -1.235
H -1.181 -1.748 -3.537 0.890 1.386 1.072
H 0.693 1.419 -1.607 0.224 0.680 0.228
H -1.010 1.712 -1.072 0.765 -0.428 -0.041
H 0.811 -0.501 0.076 -0.297 0.576 -0.552
H -1.874 0.624 1.107 0.256 -1.093 -0.030
H -0.543 -2.134 0.955 1.072 -0.419 -0.419
H -3.040 -1.282 2.141 0.930 -2.076 -0.934
H -2.393 -2.753 2.220 1.295 -7.356 5.665
H 2.412 2.358 1.472 -0.386 -0.475 -0.923
H 3.895 1.425 -0.132 0.234 -0.108 -0.052
H 2.612 0.240 -0.816 0.231 0.651 0.403